# Enthalpies of isomers, computed (gas phase, 298.15 K)

## C12H16O2 (±0.2 kcal/mol)

isomer: enthalpy above the lowest of these (kcal/mol)
CO[C@@H]1CC[C@H]1Oc1ccccc1C: 0.0
CO[C@@H]1CC[C@@H]1Oc1ccccc1C: 3.1

## C5H12O4S (±0.5 kcal/mol)

C[C@@H](CCO)OS(C)(=O)=O: 0.0
CS(=O)(=O)C[C@@H](O)CCO: 6.6
COCCCOS(C)(=O)=O: 15.5
CO[C@@H](CO)CS(C)(=O)=O: 18.4
COC[C@@H](CO)S(C)(=O)=O: 19.2
COC(CS(C)(=O)=O)OC: 23.2
CCOCOCS(C)(=O)=O: 24.1
COC(C)(OC)S(C)(=O)=O: 25.6

## C11H11N3O (±0.7 kcal/mol)

NCc1ccc2ccc(C(N)=O)cc2n1: 0.0
NC(=O)c1ccc2nc(C3CC3)[nH]c2c1: 10.6

## C10H12N2OS (±0.2 kcal/mol)

C(=N\[C@@H]1OCCCS1)/c1cccnc1: 0.0
C(=N/[C@@H]1OCCCS1)/c1cccnc1: 7.3

## C8H9N (±0.19 kcal/mol)

C#CC/C=C/C=N/C=C: 0.0
C#CC/C=C\C=N\C=C: 2.5
C#CC/C=C/C=N\C=C: 3.6
C#CC/C=C\C=N/C=C: 6.8

## C11H11F3O2 (±0.3 kcal/mol)

Cc1ccc([C@@H](O)/C=C/OC(F)(F)F)cc1: 0.0
Cc1ccc([C@@H](O)/C=C\OC(F)(F)F)cc1: 0.5

## C16H29N3O3S (±1 kcal/mol)

C[C@@H](CCO[C@@H]1SCC[C@H]1C(=O)NC1(O)CC1)[C@@H]1CCNCN1: 0.0
COC(=O)[C@@H]([C@@H](C)[C@H]1CCCO1)N(C)[C@@H]1CN[C@@H]2NCS[C@@H]2C1: 0.9

## C6H12N2S2 (±0.5 kcal/mol)

N[C@@H]1CCN[C@@H]2CS[C@]12S: 0.0
CN(C)CSSCCC#N: 0.0
C1C[C@@H]2CNS[C@H]2NCS1: 3.0
CSNC(=S)NC1CCC1: 4.1
C=C(S)[C@@]1(N)S[C@@H]1N(C)C: 17.9